Effects of one substituent (computed, isolated molecules, 298.15 K, ±2 kJ/mol)

**Bond dissociation enthalpy**

substituent: molecule; product; bond dissociation enthalpy (kJ/mol)
- dimethylamino: CSC(N)C(=O)NCN(C)C; CS[CH]N + CN(C)CN[C]=O; 322
- acetyl: CSC(N)C(=O)NCC(C)=O; CS[CH]N + CC(=O)CN[C]=O; 328
- formyl: CSC(N)C(=O)NCC=O; CS[CH]N + O=[C]NCC=O; 333
- H: CNC(=O)C(N)SC; CN[C]=O + CS[CH]N; 334
- benzyl: CSC(N)C(=O)NCCc1ccccc1; CS[CH]N + O=[C]NCCc1ccccc1; 334
- ethynyl: C#CCNC(=O)C(N)SC; C#CCN[C]=O + CS[CH]N; 335
- methylthio: CSCNC(=O)C(N)SC; CSCN[C]=O + CS[CH]N; 335
- hydroxy: CSC(N)C(=O)NCO; CS[CH]N + O=[C]NCO; 337
- phenyl: CSC(N)C(=O)NCc1ccccc1; CS[CH]N + O=[C]NCc1ccccc1; 338
- trifluoromethyl: CSC(N)C(=O)NCC(F)(F)F; CS[CH]N + O=[C]NCC(F)(F)F; 338
- methylsulfonyl: CSC(N)C(=O)NCS(C)(=O)=O; CS[CH]N + CS(=O)(=O)CN[C]=O; 340
- bromo: CSC(N)C(=O)NCBr; CS[CH]N + O=[C]NCBr; 342

- dimethylamino: CN(C)CC(=O)CCc1ccccc1; CN(C)C[C]=O + [CH2]Cc1ccccc1; 354
- bromo: O=C(CBr)CCc1ccccc1; O=[C]CBr + [CH2]Cc1ccccc1; 354
- amino: NCC(=O)CCc1ccccc1; NC[C]=O + [CH2]Cc1ccccc1; 355
- methoxy: COCC(=O)CCc1ccccc1; COC[C]=O + [CH2]Cc1ccccc1; 356
- methoxycarbonyl: COC(=O)CC(=O)CCc1ccccc1; COC(=O)C[C]=O + [CH2]Cc1ccccc1; 358
- benzyl: O=C(CCc1ccccc1)CCc1ccccc1; O=[C]CCc1ccccc1 + [CH2]Cc1ccccc1; 359
- hydroxymethyl: O=C(CCO)CCc1ccccc1; O=[C]CCO + [CH2]Cc1ccccc1; 359
- acetoxy: CC(=O)OCC(=O)CCc1ccccc1; CC(=O)OC[C]=O + [CH2]Cc1ccccc1; 360
- fluoro: O=C(CF)CCc1ccccc1; O=[C]CF + [CH2]Cc1ccccc1; 361
- carbamoyl: NC(=O)CC(=O)CCc1ccccc1; NC(=O)C[C]=O + [CH2]Cc1ccccc1; 364
- methylthio: CSCC(=O)CCc1ccccc1; CSC[C]=O + [CH2]Cc1ccccc1; 365
- cyano: N#CCC(=O)CCc1ccccc1; N#CC[C]=O + [CH2]Cc1ccccc1; 367

**Proton affinity**

substituent: molecule; product; proton affinity (kJ/mol)
- nitro: O=C(NC[N+](=O)[O-])OCCl; O=[N+]([O-])CNC(=[OH+])OCCl; 813
- bromo: O=C(NCBr)OCCl; [OH+]=C(NCBr)OCCl; 822
- mercapto: O=C(NCS)OCCl; [OH+]=C(NCS)OCCl; 839
- methylthio: CSCNC(=O)OCCl; CSCNC(=[OH+])OCCl; 848
- H: CNC(=O)OCCl; CNC(=[OH+])OCCl; 850
- tert-butyl: CC(C)(C)CNC(=O)OCCl; CC(C)(C)CNC(=[OH+])OCCl; 858
- ethyl: CCCNC(=O)OCCl; CCCNC(=[OH+])OCCl; 860
- carboxy: O=C(O)CNC(=O)OCCl; O=C(O)CNC(=[OH+])OCCl; 860
- vinyl: C=CCNC(=O)OCCl; C=CCNC(=[OH+])OCCl; 862
- cyclopropyl: O=C(NCC1CC1)OCCl; [OH+]=C(NCC1CC1)OCCl; 865
- phenyl: O=C(NCc1ccccc1)OCCl; [OH+]=C(NCc1ccccc1)OCCl; 869
- acetoxy: CC(=O)OCNC(=O)OCCl; CC(=O)OCNC(=[OH+])OCCl; 883